Computed geometry (isolated molecules, Å, at the energy minimum):

**O=C(O[C@@H]1C[C@H]2CCN[C@@H]2C1)c1ccccc1, C14H17NO2**

34
O=C(O[C@@H]1C[C@H]2CCN[C@@H]2C1)c1ccccc1 C14H17NO2
O 1.343 -2.030 1.197
C 0.361 -1.366 1.429
O -0.346 -0.730 0.482
C 0.141 -0.895 -0.865
C 1.370 0.014 -1.147
C 0.774 1.112 -2.009
C 1.478 1.948 -3.060
C 0.292 2.334 -3.985
N -0.824 1.400 -3.652
C -0.217 0.347 -2.858
C -0.989 -0.445 -1.819
C -0.205 -1.161 2.789
C -1.326 -0.363 3.011
C -1.814 -0.204 4.302
C -1.189 -0.842 5.368
C -0.070 -1.639 5.146
C 0.424 -1.797 3.858
H 0.400 -1.943 -0.990
H 2.123 -0.554 -1.696
H 1.822 0.353 -0.218
H 0.181 1.778 -1.372
H 1.994 2.824 -2.673
H 2.204 1.336 -3.598
H -0.032 3.357 -3.796
H 0.579 2.267 -5.036
H -1.254 1.046 -4.494
H 0.357 -0.362 -3.479
H -1.669 0.221 -1.287
H -1.557 -1.288 -2.207
H -1.806 0.127 2.177
H -2.682 0.416 4.476
H -1.571 -0.716 6.371
H 0.416 -2.135 5.974
H 1.291 -2.410 3.660

Rotational constants (GHz): 1.359, 0.196, 0.186

**O=C(O[C@@H]1C[C@@H]2CCSC[C@@H]21)[C@@H]1CCCCN1, C13H21NO2S**

38
O=C(O[C@@H]1C[C@@H]2CCSC[C@@H]21)[C@@H]1CCCCN1 C13H21NO2S
O -1.604 0.906 0.242
C -0.972 -0.114 0.123
O 0.095 -0.240 -0.681
C 0.418 0.935 -1.431
C 1.646 0.772 -2.325
C 2.079 2.198 -1.904
C 3.537 2.451 -1.555
C 3.642 3.553 -0.510
S 2.959 3.035 1.101
C 1.833 1.713 0.570
C 1.101 2.104 -0.695
C -1.321 -1.417 0.797
C -2.199 -2.236 -0.164
C -2.697 -3.499 0.529
C -3.408 -3.143 1.829
C -2.486 -2.315 2.718
N -1.947 -1.124 2.073
H -0.470 1.269 -1.965
H 2.322 0.023 -1.914
H 1.477 0.567 -3.379
H 1.728 2.945 -2.616
H 4.097 2.735 -2.447
H 3.997 1.541 -1.164
H 3.116 4.445 -0.852
H 4.679 3.822 -0.321
H 2.389 0.786 0.434
H 1.140 1.567 1.398
H 0.468 2.968 -0.506
H -0.397 -1.970 0.983
H -3.052 -1.619 -0.460
H -1.633 -2.478 -1.064
H -3.357 -4.057 -0.137
H -1.845 -4.149 0.750
H -4.309 -2.564 1.604
H -3.724 -4.045 2.356
H -2.998 -2.002 3.628
H -1.639 -2.935 3.025
H -2.666 -0.425 1.931

Rotational constants (GHz): 1.068, 0.186, 0.169

**O=C(O[C@@H]1C[C@@H]2CCSC[C@H]21)[C@@H]1CCCCN1, C13H21NO2S**

38
O=C(O[C@@H]1C[C@@H]2CCSC[C@H]21)[C@@H]1CCCCN1 C13H21NO2S
O -1.233 -1.236 0.569
C -0.121 -0.792 0.714
O 0.592 -0.241 -0.279
C -0.074 -0.213 -1.542
C 0.733 0.436 -2.679
C -0.633 0.917 -3.217
C -0.967 2.205 -3.926
C -2.495 2.284 -4.005
S -3.361 2.222 -2.404
C -2.646 0.721 -1.655
C -1.152 0.850 -1.776
C 0.594 -0.738 2.046
C 2.113 -0.814 1.966
C 2.697 -0.752 3.376
C 2.070 -1.809 4.279
C 0.554 -1.701 4.247
N 0.097 -1.822 2.870
H -0.420 -1.215 -1.792
H 1.321 1.266 -2.288
H 1.351 -0.204 -3.303
H -1.082 0.086 -3.773
H -0.573 3.058 -3.370
H -0.557 2.240 -4.939
H -2.822 3.226 -4.444
H -2.870 1.478 -4.637
H -3.012 -0.171 -2.165
H -3.002 0.703 -0.627
H -0.822 1.758 -1.261
H 0.332 0.252 2.468
H 2.388 -1.755 1.486
H 2.495 0.001 1.353
H 3.780 -0.872 3.340
H 2.501 0.239 3.796
H 2.354 -2.804 3.932
H 2.429 -1.697 5.303
H 0.252 -0.741 4.697
H 0.099 -2.499 4.832
H -0.911 -1.861 2.805

Rotational constants (GHz): 1.131, 0.173, 0.159